Isomers (computed, isolated molecules, 298.15 K):

**C10H13N7O4S (±4 kJ/mol)**

isomer: ΔH relative to the lowest isomer listed (kJ/mol)
Cc1nncc(C(=O)NC(C)(C)CS(=O)(=O)c2nnno2)n1: 0
N[C@@H](Cc1nn[nH]n1)[C@@H](/C=N/O)[C@H](S)OC(=O)c1cnoc1: 64
C[C@@]1(/N=N/c2nc[nH]n2)CC[C@@H](S(=O)(=O)c2ncno2)OC1: 69

**C8H16O2 (±1.9 kJ/mol)**

COC(=O)CCC(C)(C)C: 0
OC[C@H]1CC[C@H](CO)CC1: 49
CO[C@@H]1CC[C@H](CCO)C1: 102
COC(C)(OC)C1CCC1: 183

**C6H6F3NO2 (±0.9 kJ/mol)**

C#CC/C(COC(F)(F)F)=N\O: 0
C#CC/C(COC(F)(F)F)=N/O: 3